**Isomers of C4H10N2, computed (isolated molecules, 298.15 K, machine-learned potential, ±0.16 kcal/mol)**

| isomer | ΔH relative to the lowest isomer listed (kcal/mol) |
| --- | --- |
| C/C=N/CCN | 0.0 |
| C/C=N\CCN | 3.4 |